**Tautomeric equilibria, calculated (gas phase, 298.15 K, ±0.4 to 1 kcal/mol)**

{"tautomer_a": "O=[N+]([O-])c1cc(O)[nH]n1", "tautomer_b": "O=C1C=C([NH+]([O-])O)N=N1", "delta_h_a_to_b_kcal_per_mol": 54.8, "delta_g_a_to_b_kcal_per_mol": 54.1}
{"tautomer_a": "O=[N+]([O-])c1cc(O)[nH]n1", "tautomer_b": "O=[N+]([O-])C1=NN=C(O)C1", "delta_h_a_to_b_kcal_per_mol": 14.3, "delta_g_a_to_b_kcal_per_mol": 14.4}
{"tautomer_a": "O=[N+]([O-])c1cc(O)[nH]n1", "tautomer_b": "O=[N+]([O-])c1cc(O)n[nH]1", "delta_h_a_to_b_kcal_per_mol": -3.3, "delta_g_a_to_b_kcal_per_mol": -2.9}
{"tautomer_a": "O=[N+]([O-])c1cc(O)[nH]n1", "tautomer_b": "O=C1CC([N+](=O)[O-])=NN1", "delta_h_a_to_b_kcal_per_mol": 0.1, "delta_g_a_to_b_kcal_per_mol": -0.1}
{"tautomer_a": "C#CCSCC(N)=O", "tautomer_b": "C#CCSC=C(N)O", "delta_h_a_to_b_kcal_per_mol": 19.6, "delta_g_a_to_b_kcal_per_mol": 19.6}
{"tautomer_a": "C#CCSCC(N)=O", "tautomer_b": "C#CCSCC(=N)O", "delta_h_a_to_b_kcal_per_mol": 11.5, "delta_g_a_to_b_kcal_per_mol": 12.0}
{"tautomer_a": "NCNC(=O)c1cccc(Cc2ccccc2)c1", "tautomer_b": "NCN=C(O)c1cccc(Cc2ccccc2)c1", "delta_h_a_to_b_kcal_per_mol": 11.0, "delta_g_a_to_b_kcal_per_mol": 11.5}
{"tautomer_a": "CC(=O)c1nc(Cc2ncno2)nc(C(Cl)C(F)(F)F)c1N(C)C", "tautomer_b": "CC(=O)c1nc(C=C2N=CNO2)nc(C(Cl)C(F)(F)F)c1N(C)C", "delta_h_a_to_b_kcal_per_mol": 26.2, "delta_g_a_to_b_kcal_per_mol": 26.2}
{"tautomer_a": "CC(=O)c1nc(Cc2ncno2)nc(C(Cl)C(F)(F)F)c1N(C)C", "tautomer_b": "C=C(O)c1nc(C=C2N=CNO2)nc(C(Cl)C(F)(F)F)c1N(C)C", "delta_h_a_to_b_kcal_per_mol": 36.6, "delta_g_a_to_b_kcal_per_mol": 37.3}
{"tautomer_a": "CC(=O)c1nc(Cc2ncno2)nc(C(Cl)C(F)(F)F)c1N(C)C", "tautomer_b": "C=C(O)C1=C(N(C)C)C(C(Cl)C(F)(F)F)=NC(=Cc2ncno2)N1", "delta_h_a_to_b_kcal_per_mol": 19.1, "delta_g_a_to_b_kcal_per_mol": 20.4}
{"tautomer_a": "CC(=O)c1nc(Cc2ncno2)nc(C(Cl)C(F)(F)F)c1N(C)C", "tautomer_b": "C=C(O)c1nc(Cc2ncno2)nc(C(Cl)C(F)(F)F)c1N(C)C", "delta_h_a_to_b_kcal_per_mol": 9.9, "delta_g_a_to_b_kcal_per_mol": 10.6}
{"tautomer_a": "CCC=CC=CC=CCC(=O)O", "tautomer_b": "CCC=CC=CC=CC=C(O)O", "delta_h_a_to_b_kcal_per_mol": 19.3, "delta_g_a_to_b_kcal_per_mol": 19.3}
{"tautomer_a": "CCC=CC=CC=CCC(=O)O", "tautomer_b": "CCC=CCC=CC=CC(=O)O", "delta_h_a_to_b_kcal_per_mol": 3.2, "delta_g_a_to_b_kcal_per_mol": 3.5}
{"tautomer_a": "CC(=O)C=CCC1CC1", "tautomer_b": "C=C(O)C=CCC1CC1", "delta_h_a_to_b_kcal_per_mol": 10.6, "delta_g_a_to_b_kcal_per_mol": 11.1}
{"tautomer_a": "CC(=O)C=CCC1CC1", "tautomer_b": "CC(=O)CC=CC1CC1", "delta_h_a_to_b_kcal_per_mol": 1.6, "delta_g_a_to_b_kcal_per_mol": 1.4}
{"tautomer_a": "CC(=O)C=CCC1CC1", "tautomer_b": "CC(O)=CC=CC1CC1", "delta_h_a_to_b_kcal_per_mol": 6.8, "delta_g_a_to_b_kcal_per_mol": 7.4}
{"tautomer_a": "CC(=O)C=CCC1CC1", "tautomer_b": "C=C(O)CC=CC1CC1", "delta_h_a_to_b_kcal_per_mol": 13.4, "delta_g_a_to_b_kcal_per_mol": 13.6}
{"tautomer_a": "CP(C)C(=O)CC(=O)C1CCC1", "tautomer_b": "CP(C)C(=O)CC(O)=C1CCC1", "delta_h_a_to_b_kcal_per_mol": 10.2, "delta_g_a_to_b_kcal_per_mol": 10.2}
{"tautomer_a": "CP(C)C(=O)CC(=O)C1CCC1", "tautomer_b": "CP(C)C(=O)C=C(O)C1CCC1", "delta_h_a_to_b_kcal_per_mol": -2.4, "delta_g_a_to_b_kcal_per_mol": -1.6}
{"tautomer_a": "CP(C)C(=O)CC(=O)C1CCC1", "tautomer_b": "CP(C)C(O)=CC(=O)C1CCC1", "delta_h_a_to_b_kcal_per_mol": -1.9, "delta_g_a_to_b_kcal_per_mol": -1.0}
{"tautomer_a": "CP(C)C(=O)CC(=O)C1CCC1", "tautomer_b": "CP(C)C(O)=CC(O)=C1CCC1", "delta_h_a_to_b_kcal_per_mol": 14.3, "delta_g_a_to_b_kcal_per_mol": 14.3}
{"tautomer_a": "NC(=O)N1CCC(C(=O)O)CC1=O", "tautomer_b": "NC(=O)N1CCC(=C(O)O)CC1=O", "delta_h_a_to_b_kcal_per_mol": 23.5, "delta_g_a_to_b_kcal_per_mol": 23.0}
{"tautomer_a": "NC(=O)N1CCC(C(=O)O)CC1=O", "tautomer_b": "NC(=O)N1CCC(C(=O)O)C=C1O", "delta_h_a_to_b_kcal_per_mol": 19.0, "delta_g_a_to_b_kcal_per_mol": 19.6}
{"tautomer_a": "NC(=O)N1CCC(C(=O)O)CC1=O", "tautomer_b": "N=C(O)N1CCC(C(=O)O)CC1=O", "delta_h_a_to_b_kcal_per_mol": 14.7, "delta_g_a_to_b_kcal_per_mol": 15.3}
{"tautomer_a": "NC(=O)N1CCC(C(=O)O)CC1=O", "tautomer_b": "N=C(O)N1CCC(=C(O)O)CC1=O", "delta_h_a_to_b_kcal_per_mol": 37.5, "delta_g_a_to_b_kcal_per_mol": 37.7}
{"tautomer_a": "CC(=O)OCC=CBr", "tautomer_b": "C=C(O)OCC=CBr", "delta_h_a_to_b_kcal_per_mol": 25.8, "delta_g_a_to_b_kcal_per_mol": 26.1}
{"tautomer_a": "CC(=O)C1CC(F)OC1=O", "tautomer_b": "CC(O)=C1CC(F)OC1=O", "delta_h_a_to_b_kcal_per_mol": 0.2, "delta_g_a_to_b_kcal_per_mol": 0.9}
{"tautomer_a": "CC(=O)C1CC(F)OC1=O", "tautomer_b": "C=C(O)C1CC(F)OC1=O", "delta_h_a_to_b_kcal_per_mol": 11.2, "delta_g_a_to_b_kcal_per_mol": 12.4}
{"tautomer_a": "CC(=O)C1CC(F)OC1=O", "tautomer_b": "CC(=O)C1=C(O)OC(F)C1", "delta_h_a_to_b_kcal_per_mol": 9.2, "delta_g_a_to_b_kcal_per_mol": 9.5}
{"tautomer_a": "CC(=O)C1CC(F)OC1=O", "tautomer_b": "C=C(O)C1=C(O)OC(F)C1", "delta_h_a_to_b_kcal_per_mol": 27.6, "delta_g_a_to_b_kcal_per_mol": 28.3}
{"tautomer_a": "CCc1cc(OC(C)=O)nc(N)n1", "tautomer_b": "C=C(O)Oc1cc(CC)nc(N)n1", "delta_h_a_to_b_kcal_per_mol": 19.6, "delta_g_a_to_b_kcal_per_mol": 20.7}
{"tautomer_a": "CCc1cc(OC(C)=O)nc(N)n1", "tautomer_b": "CCc1cc(OC(C)=O)nc(=N)[nH]1", "delta_h_a_to_b_kcal_per_mol": 16.0, "delta_g_a_to_b_kcal_per_mol": 15.9}
{"tautomer_a": "CCc1cc(OC(C)=O)nc(N)n1", "tautomer_b": "C=C(O)OC1=CC(=CC)NC(=N)N1", "delta_h_a_to_b_kcal_per_mol": 51.7, "delta_g_a_to_b_kcal_per_mol": 51.4}
{"tautomer_a": "CCc1cc(OC(C)=O)nc(N)n1", "tautomer_b": "CC=C1C=C(OC(C)=O)N=C(N)N1", "delta_h_a_to_b_kcal_per_mol": 22.3, "delta_g_a_to_b_kcal_per_mol": 21.6}
{"tautomer_a": "CC(CN(c1cccnc1)c1cn[nH]n1)C1CCC(NN)C1", "tautomer_b": "CC(CN(c1cccnc1)c1c[nH]nn1)C1CCC(NN)C1", "delta_h_a_to_b_kcal_per_mol": 4.4, "delta_g_a_to_b_kcal_per_mol": 4.5}
{"tautomer_a": "CC(CN(c1cccnc1)c1cn[nH]n1)C1CCC(NN)C1", "tautomer_b": "CC(CN(c1cccnc1)c1cnn[nH]1)C1CCC(NN)C1", "delta_h_a_to_b_kcal_per_mol": 5.2, "delta_g_a_to_b_kcal_per_mol": 5.3}